**Conformers of COC(=O)c1cc2ccc(C(C)(C)C)cc2o1, computed (isolated molecules, atoms numbered as in the SMILES, hydrogens last, from a machine-learned potential, ±0.4 kJ/mol)**

conformer: shape, relative energy (kJ/mol)
1: C1-O2-C3-O4 0°; O2-C3-C5-C6 -180°; C9-C10-C11-C12 180°, 0.00
2: C1-O2-C3-O4 0°; O2-C3-C5-C6 0°; C9-C10-C11-C12 -180°, 0.59
3: C1-O2-C3-O4 0°; O2-C3-C5-C6 -1°; C9-C10-C11-C12 -2°, 2.67